Geometry, computed (isolated molecules, Å, at the energy minimum):

O/N=C/[C@@]12CCCN[C@H]1CNC[C@@H]2[C@H](O)c1[nH]ccc1S, C14H22N4O2S

43
C14H22N4O2S
H 1.341 -1.920 0.742
H 3.392 -0.866 -1.700
H -4.107 0.464 0.150
C 1.355 2.760 -2.094
H -0.941 -0.876 -1.395
H 1.159 -1.491 -1.525
H 1.884 1.822 2.347
H 1.668 -0.549 2.544
C 0.987 0.734 -2.983
N 1.611 1.808 -1.149
C -0.064 1.416 1.928
H -0.586 1.212 -0.132
H -0.311 0.945 2.889
C 1.091 -0.882 0.517
H 2.892 -0.064 1.361
C 1.616 -0.706 -0.918
H -3.097 -1.724 0.591
H -0.333 -3.842 3.662
N -2.277 0.822 1.077
S 0.517 -0.554 -4.084
H -0.354 2.467 1.988
O -0.858 -3.056 3.498
H 1.464 3.807 -1.870
H 1.729 1.948 -0.143
C -3.048 0.319 -0.060
H -1.681 -1.070 2.551
H -2.521 1.789 1.249
N -0.273 -2.542 2.326
H 0.710 2.596 -4.187
N 1.366 1.339 1.625
H 1.682 -0.696 -4.729
C 1.826 -0.057 1.577
C 0.969 2.130 -3.252
C -0.439 -0.753 0.701
C -2.741 -1.156 -0.270
C -0.851 -1.466 1.973
H -3.279 -1.519 -1.146
C 1.371 0.566 -1.660
O 3.025 -0.966 -0.819
H -2.807 0.867 -0.984
C -1.241 -1.364 -0.464
H -1.001 -2.425 -0.552
C -0.845 0.730 0.821

Rotational constants (GHz): 0.423, 0.224, 0.213

O/N=C/[C@@]12CCCN[C@H]1CNC[C@H]2[C@@H](O)c1[nH]ccc1S, C14H22N4O2S

43
C14H22N4O2S
C 0.996 -1.346 3.349
C -1.261 0.691 -0.255
H -4.012 0.180 0.714
N -2.325 0.011 -0.091
C -0.597 -0.908 -2.074
C 0.314 -0.836 4.489
H -1.476 1.469 -4.435
H -1.164 1.655 0.237
H 0.703 -0.771 5.490
S 2.668 -1.888 3.417
H 1.676 -0.984 -0.673
C -0.112 0.121 -1.043
H 0.028 2.702 -3.122
N 2.262 1.539 -0.129
H 2.809 2.193 0.414
O 1.132 -2.760 0.660
H -1.755 -0.020 4.620
C 0.135 -1.263 2.272
H 2.374 0.129 1.396
C 1.614 0.585 0.763
H 0.073 0.615 -4.358
H 2.713 -2.375 2.172
H -2.418 0.047 -2.707
H 1.811 2.978 -1.565
H 0.887 1.069 1.432
H 0.546 2.804 -0.344
H 1.391 0.741 -2.408
N -0.380 1.873 -2.708
C -0.791 0.950 -3.765
H -1.693 -0.990 -3.929
H -1.835 -0.483 2.169
O -3.192 0.671 0.817
H -1.143 -1.718 -1.592
H 0.294 -1.346 -2.535
H -0.700 -1.838 0.436
H 0.782 -3.448 1.233
C 0.594 1.240 -1.833
C -1.471 -0.262 -3.148
N -1.041 -0.721 2.740
C 0.297 -1.609 0.821
C -0.936 -0.450 4.073
C 0.916 -0.499 -0.057
C 1.288 2.252 -0.940

Rotational constants (GHz): 0.491, 0.208, 0.184

O/N=C\[C@@]12CCCS[C@@]13NCC[C@@H]3CC2, C11H18N2OS

33
C11H18N2OS
H -1.071 -2.109 -0.310
C 0.554 -1.989 1.822
H 1.271 -2.089 2.636
C -1.618 1.235 0.102
H -2.186 0.633 -0.597
H 0.123 -2.896 -2.069
C 0.619 0.247 -1.661
C 0.136 -0.445 -0.399
H 0.190 -2.987 1.581
H -1.044 -1.921 -2.967
C -0.246 0.753 0.513
H 1.567 1.911 0.948
H 0.747 0.597 2.430
S 1.529 -1.335 0.429
N -2.239 2.282 0.489
H 0.825 -0.634 -3.655
C 1.585 1.298 -1.159
H -1.502 -1.304 1.685
H 1.850 -1.362 -2.414
N -0.849 -1.353 -0.942
H 2.552 0.859 -0.916
C 0.865 1.802 0.123
H -0.271 0.773 -2.029
O -1.483 3.040 1.406
H -2.076 3.772 1.589
H 0.410 2.775 -0.039
H 1.748 2.101 -1.875
H -0.943 1.048 2.543
C -0.244 0.402 2.018
C 0.877 -0.912 -2.605
C -0.593 -1.063 2.241
H -0.818 -1.247 3.292
C -0.264 -1.886 -2.208

Rotational constants (GHz): 0.796, 0.532, 0.437

O/N=C\[C@@]12CCCS[C@]13NCC[C@@H]3CC2, C11H18N2OS

33
C11H18N2OS
N 1.652 0.643 -0.096
C 2.560 -1.376 0.672
H 0.334 2.808 1.218
H 1.577 1.648 -0.021
H -0.252 1.886 -1.245
C 0.563 -2.063 -0.869
H 1.402 -2.453 -1.443
H -1.906 1.378 -1.539
H -0.925 2.717 2.434
H -0.131 -2.888 -0.710
H -2.472 1.655 0.852
C 1.032 -1.501 0.503
H -1.693 -1.224 1.186
H 2.898 -1.782 1.623
C 2.841 0.128 0.583
C -1.112 1.382 -0.796
H -4.076 -0.879 -1.769
H 3.073 -1.917 -0.120
C -0.701 -0.052 -0.461
H 3.732 0.364 0.005
H -1.859 3.154 0.173
H 0.592 -2.072 1.319
H -0.947 -1.272 -2.262
C -0.524 2.219 1.552
H 0.552 -0.328 -2.189
N -2.985 -1.103 -0.282
C 0.516 -0.050 0.490
C -1.578 2.136 0.452
H 2.951 0.551 1.587
C -0.154 -0.918 -1.609
C -1.833 -0.820 0.191
S 0.061 0.603 2.143
O -3.188 -0.572 -1.572

Rotational constants (GHz): 0.817, 0.560, 0.420

O/N=C/[C@@]12CCSCC[C@@H]1CCSC2, C10H17NOS2

31
C10H17NOS2
H 0.224 0.150 3.550
H -0.005 -0.221 -3.834
H -0.616 1.345 -2.021
H -1.809 0.061 -2.169
N 0.205 2.547 0.228
H -1.276 0.631 0.139
C 1.119 1.671 0.109
C -1.138 -1.489 -0.083
O 0.760 3.836 0.281
H -0.699 0.897 2.262
S -1.285 -1.401 2.741
H 2.856 -0.323 -0.314
H 1.218 -1.350 1.592
H -1.707 -1.847 -0.945
H -0.018 4.394 0.348
H 0.041 -1.565 -2.695
C 1.861 -0.535 -0.708
C -0.777 0.277 -1.877
H -2.598 -2.481 1.168
H 1.910 0.212 1.966
H -0.324 -2.201 0.063
C -0.626 -0.068 -0.389
H 1.706 -1.613 -0.633
H 2.163 1.979 0.062
C -2.074 -1.526 1.121
H -2.827 -0.743 1.021
C 1.009 -0.279 1.587
C 0.804 0.197 0.128
S 1.890 -0.067 -2.448
C -0.154 -0.005 2.540
C 0.168 -0.485 -2.791

Rotational constants (GHz): 0.719, 0.437, 0.344

O/N=C\[C@@]12CCSCC[C@@H]1CCSC2, C10H17NOS2

31
C10H17NOS2
N 2.543 1.050 1.575
C 0.878 -1.562 -1.215
H 2.581 1.308 3.413
H -0.455 -3.027 -0.323
S -2.307 2.201 -1.019
H -1.548 -1.380 -1.774
C 0.602 -2.755 -0.314
C -1.421 -0.482 -1.164
H -2.974 0.434 -2.360
H -0.085 1.831 1.877
C 1.808 0.647 0.612
S 1.114 -2.418 1.383
C 0.365 0.179 0.594
H 0.639 -1.824 -2.249
H -1.508 0.977 1.325
H -2.014 -0.638 -0.263
H 1.172 -3.624 -0.639
H 2.334 0.707 -0.334
H 0.442 0.483 -1.515
C 0.075 -0.305 -0.849
H -1.341 0.913 -2.803
H 1.948 -1.349 -1.178
H 0.287 -0.594 2.617
O 1.895 0.996 2.820
H -0.937 3.395 0.402
H 0.071 2.539 -0.742
C 0.101 -0.947 1.607
C -0.540 1.365 1.003
H -0.950 -1.237 1.539
C -0.782 2.426 -0.071
C -1.993 0.690 -1.957

Rotational constants (GHz): 0.791, 0.451, 0.332